Computed geometry (isolated molecules, Å, at the energy minimum)

42
C14H19ClN4O4
C -3.39 -0.99 0.35
H -0.62 -1.24 2.00
N 4.41 -0.08 -0.68
H -4.96 -2.04 -0.39
O 0.30 0.56 -2.71
H 2.00 -0.96 -3.84
C 0.94 -0.50 -2.05
O -0.10 -2.57 0.51
H -0.29 1.00 -2.09
C 1.30 -0.21 -0.58
H 2.72 -1.65 -2.40
C -3.79 1.06 3.31
C -3.07 0.01 1.42
C 3.16 0.46 -2.71
H 4.56 0.12 0.30
H 4.10 0.27 -3.22
H 0.31 -1.40 -2.07
C -2.59 1.76 3.46
H 4.07 -1.03 -0.74
N 0.19 -0.23 0.39
H 2.67 1.30 -3.21
O -0.95 1.53 -0.51
H -0.68 2.10 2.55
H 2.39 1.24 0.58
H 1.11 -1.53 1.72
C -1.62 1.56 2.50
H -0.95 -2.45 0.07
C -1.84 0.67 1.45
O -2.51 -1.44 -0.38
H 3.97 1.83 -1.28
H -2.45 2.43 4.29
C 0.14 -1.41 1.24
C 2.16 1.05 -0.47
H 1.91 -1.06 -0.27
C 3.47 0.87 -1.27
C 2.24 -0.75 -2.80
Cl -5.05 1.30 4.47
C -0.83 0.64 0.33
H 1.61 1.90 -0.86
H -5.32 -0.98 0.96
N -4.68 -1.34 0.28
N -4.03 0.22 2.33

Structure: NC(=O)c1nc(Cl)ccc1C(=O)N(CO)[C@@H]1C[C@@H](N)CC[C@@H]1O

42
C14H19ClN4O4
N -0.67 4.43 -1.69
H 2.37 -3.01 -0.17
C -0.10 3.29 -1.27
N -0.28 0.05 0.02
C -0.80 0.75 1.17
C -0.00 0.73 -1.13
H -1.03 -2.11 1.69
H 2.79 4.76 -0.56
C -2.61 3.18 -2.31
H 0.54 -1.58 -0.88
C -0.78 -2.29 0.64
C -0.24 -3.71 0.54
H -0.88 -5.59 1.05
H 1.45 -4.86 1.22
H 1.08 -0.23 2.46
C 1.55 -1.40 0.98
H -2.51 1.06 -2.00
H -1.49 1.51 0.83
O 1.73 2.58 0.07
H -3.61 3.19 -2.72
O 0.67 0.29 -2.05
N -1.24 -4.64 1.07
H -2.07 -4.64 0.49
C 2.09 -2.82 0.87
O 0.20 1.31 1.98
H 0.82 -3.69 2.39
H 2.27 -0.69 0.58
C -0.71 2.05 -1.36
C 0.26 -1.31 0.14
H -1.70 -2.19 0.05
C 1.27 3.44 -0.66
N 1.91 4.57 -0.98
H 0.78 1.84 1.40
C -1.89 4.36 -2.19
Cl -2.60 5.84 -2.71
C 1.05 -3.84 1.33
H -0.01 -3.91 -0.52
O 1.32 -1.16 2.36
H 2.99 -2.90 1.47
H -1.34 0.04 1.79
C -2.00 2.01 -1.90
H 1.42 5.28 -1.51

Structure: NC(=O)c1nc(Cl)ccc1C(=O)N(CO)[C@@H]1C[C@H](N)CC[C@@H]1O

24
C13H9NS
C -0.45 -2.66 0.66
C -0.02 -2.04 -1.61
N 0.28 -2.70 -4.10
H 1.70 1.51 -0.80
C -0.29 -3.04 -0.67
H -0.44 -1.07 2.09
C -0.78 1.61 1.50
H -1.55 0.99 1.94
C -0.67 2.94 1.88
C 1.13 3.24 0.32
C 0.29 3.76 1.30
C 0.06 1.08 0.52
H -1.34 3.34 2.63
H -0.22 -4.65 -2.37
C 1.02 1.91 -0.06
H 1.89 3.87 -0.13
C 0.15 -2.38 -2.99
C 0.10 -0.71 -1.22
S -0.46 -4.75 -1.05
H 0.37 4.80 1.60
C -0.06 -0.33 0.11
C -0.34 -1.34 1.04
H -0.66 -3.42 1.41
H 0.29 0.04 -1.98

Structure: N#Cc1cc(-c2ccccc2)ccc1S